Computed geometry (gas phase, Å, at the energy minimum):

41
C14H21N3O2S
C 0.86 -2.33 -0.53
C -0.11 0.04 -0.75
C 3.91 0.30 1.13
N 3.92 1.20 0.15
H -3.29 -1.62 1.21
H 0.17 -0.46 1.31
H -3.13 3.09 0.79
C -1.00 2.71 0.72
H -2.46 2.39 2.26
H -2.89 1.02 -0.28
H 2.77 1.29 -1.54
H 0.65 -2.35 0.53
H -1.61 -2.10 1.06
C -2.41 2.36 1.17
H -1.89 0.02 2.25
H 1.73 -2.95 -0.73
H -0.71 3.70 1.09
C 2.92 -0.69 0.92
N -2.84 1.03 0.74
O 1.51 -2.01 -3.09
C -2.54 -1.53 -0.79
H 0.01 -2.75 -1.07
H 0.17 1.00 -1.19
H 1.00 1.88 0.88
C 1.42 -0.82 -2.48
H -3.56 -1.26 -1.06
H 4.61 0.38 1.94
C 1.12 -0.90 -0.99
H 1.71 -1.82 -4.02
N 2.93 0.81 -0.68
H -0.00 1.67 2.30
C -0.43 0.25 0.75
C 2.31 -0.32 -0.27
H -0.98 2.78 -0.38
H -2.38 -2.56 -1.09
H 2.69 -1.53 1.54
O 1.59 0.22 -3.07
S -1.52 -0.43 -1.82
C -2.35 -1.38 0.72
C -1.89 0.00 1.16
C -0.01 1.66 1.21

Structure: C[C@](C(=O)O)(c1ccn[nH]1)[C@H]1SCC[C@@H]2NCCC[C@H]12